**Bond dissociation enthalpies of O=C(CCO)c1cccc(Cc2ccccc2)c1, calculated (isolated molecules, 298.15 K, ±0.7 kcal/mol)**

bond: radicals formed; bond dissociation enthalpy (kcal/mol)
- C-H: O=C(CCO)c1cccc(Cc2cc[c]cc2)c1 + [H]; 113.0
- C-H: O=C(CCO)c1cccc(Cc2c[c]ccc2)c1 + [H]; 112.6
- C-H: O=C(CCO)c1cccc(Cc2[c]cccc2)c1 + [H]; 112.6
- C-H: O=C(CCO)c1c[c]cc(Cc2ccccc2)c1 + [H]; 112.6
- C-H: O=C(CCO)c1[c]ccc(Cc2ccccc2)c1 + [H]; 112.6
- C-H: O=C(CCO)c1cc[c]c(Cc2ccccc2)c1 + [H]; 112.5
- C-H: O=C(CCO)c1[c]c(Cc2ccccc2)ccc1 + [H]; 112.0
- O-H: [O]CCC(=O)c1cccc(Cc2ccccc2)c1 + [H]; 107.5
- C-C: O=[C]CCO + [c]1cccc(Cc2ccccc2)c1; 99.6
- C-O: [CH2]CC(=O)c1cccc(Cc2ccccc2)c1 + [OH]; 96.4
- C-H: O=C(C[CH]O)c1cccc(Cc2ccccc2)c1 + [H]; 95.0
- C-H: O=C([CH]CO)c1cccc(Cc2ccccc2)c1 + [H]; 94.1
- C-C: O=C(CCO)c1c[c]ccc1 + [CH2]c1ccccc1; 91.2
- C-C: [CH2]c1cccc(C(=O)CCO)c1 + [c]1ccccc1; 91.1
- C-C: O=[C]c1cccc(Cc2ccccc2)c1 + [CH2]CO; 87.0
- C-C: [CH2]C(=O)c1cccc(Cc2ccccc2)c1 + [CH2]O; 83.7
- C-H: O=C(CCO)c1cccc([CH]c2ccccc2)c1 + [H]; 83.2